## Conformers (calculated, isolated molecules, atoms numbered as in the SMILES, hydrogens last, from a machine-learned potential, ±0.004 eV)

### CC(=O)[C@H](C)CC=O

conformer: shape, ΔE (eV)
1: C1-C2-C4-C5 -97°; C2-C4-C6-C7 -64°; C4-C6-C7-O8 0°, 0.000
2: C1-C2-C4-C5 -73°; C2-C4-C6-C7 -165°; C4-C6-C7-O8 5°, 0.071
3: C1-C2-C4-C5 -20°; C2-C4-C6-C7 61°; C4-C6-C7-O8 -3°, 0.079
4: C1-C2-C4-C5 169°; C2-C4-C6-C7 58°; C4-C6-C7-O8 -13°, 0.140

### CC(=O)[C@H](CC=O)CCCl

1: C1-C2-C4-C5 -131°; C2-C4-C5-C6 64°; C4-C5-C6-O7 -2°; C2-C4-C8-C9 -58°; C4-C8-C9-Cl10 -62°, 0.000
2: C1-C2-C4-C5 -140°; C2-C4-C5-C6 61°; C4-C5-C6-O7 -1°; C2-C4-C8-C9 -179°; C4-C8-C9-Cl10 59°, 0.026
3: C1-C2-C4-C5 -131°; C2-C4-C5-C6 63°; C4-C5-C6-O7 -1°; C2-C4-C8-C9 -61°; C4-C8-C9-Cl10 -176°, 0.056
4: C1-C2-C4-C5 -143°; C2-C4-C5-C6 66°; C4-C5-C6-O7 -2°; C2-C4-C8-C9 64°; C4-C8-C9-Cl10 -179°, 0.058
5: C1-C2-C4-C5 -143°; C2-C4-C5-C6 64°; C4-C5-C6-O7 1°; C2-C4-C8-C9 -170°; C4-C8-C9-Cl10 178°, 0.068

### CC(=O)[C@H](CC=O)CCN

1: C1-C2-C4-C5 -141°; C2-C4-C5-C6 61°; C4-C5-C6-O7 0°; C2-C4-C8-C9 -179°; C4-C8-C9-N10 54°, 0.000
2: C1-C2-C4-C5 -154°; C2-C4-C5-C6 66°; C4-C5-C6-O7 3°; C2-C4-C8-C9 63°; C4-C8-C9-N10 -72°; hydrogen bond N10-H···O3 2.27 Å, 0.011
3: C1-C2-C4-C5 -131°; C2-C4-C5-C6 64°; C4-C5-C6-O7 -2°; C2-C4-C8-C9 -62°; C4-C8-C9-N10 -177°, 0.018
4: C1-C2-C4-C5 -157°; C2-C4-C5-C6 143°; C4-C5-C6-O7 -6°; C2-C4-C8-C9 -174°; C4-C8-C9-N10 63°; hydrogen bond N10-H···O7 2.24 Å, 0.054

### CC(=O)[C@H](CC=O)C[N+](=O)[O-]

1: C1-C2-C4-C5 -136°; C2-C4-C5-C6 64°; C4-C5-C6-O7 -4°; C2-C4-C8-N9 -177°; C4-C8-N9-O10 -109°, 0.000
2: C1-C2-C4-C5 -98°; C2-C4-C5-C6 170°; C4-C5-C6-O7 0°; C2-C4-C8-N9 -63°; C4-C8-N9-O10 179°, 0.004
3: C1-C2-C4-C5 -129°; C2-C4-C5-C6 65°; C4-C5-C6-O7 0°; C2-C4-C8-N9 -72°; C4-C8-N9-O10 -109°, 0.032
4: C1-C2-C4-C5 -39°; C2-C4-C5-C6 -60°; C4-C5-C6-O7 14°; C2-C4-C8-N9 -175°; C4-C8-N9-O10 -103°, 0.036
5: C1-C2-C4-C5 -12°; C2-C4-C5-C6 165°; C4-C5-C6-O7 -3°; C2-C4-C8-N9 68°; C4-C8-N9-O10 -16°, 0.053

### CC(=O)[C@H](CC=O)Cc1ccc(C(F)(F)F)cc1

1: C1-C2-C4-C5 -133°; C2-C4-C5-C6 64°; C4-C5-C6-O7 -1°; C2-C4-C8-C9 -60°; C4-C8-C9-C10 -79°, 0.000
2: C1-C2-C4-C5 -132°; C2-C4-C5-C6 64°; C4-C5-C6-O7 -1°; C2-C4-C8-C9 -59°; C4-C8-C9-C10 -83°, 0.000
3: C1-C2-C4-C5 -141°; C2-C4-C5-C6 65°; C4-C5-C6-O7 -1°; C2-C4-C8-C9 -175°; C4-C8-C9-C10 -106°, 0.027
4: C1-C2-C4-C5 -127°; C2-C4-C5-C6 169°; C4-C5-C6-O7 -5°; C2-C4-C8-C9 -63°; C4-C8-C9-C10 -79°, 0.058
5: C1-C2-C4-C5 -149°; C2-C4-C5-C6 65°; C4-C5-C6-O7 2°; C2-C4-C8-C9 70°; C4-C8-C9-C10 -83°, 0.082

### CC(=O)C[C@H](CC=O)c1ccc(C(F)(F)F)cc1

1: C1-C2-C4-C5 -167°; C2-C4-C5-C6 -168°; C4-C5-C6-C7 70°; C5-C6-C7-O8 0°; C4-C5-C9-C10 69°, 0.000
2: C1-C2-C4-C5 110°; C2-C4-C5-C6 69°; C4-C5-C6-C7 72°; C5-C6-C7-O8 3°; C4-C5-C9-C10 90°, 0.002
3: C1-C2-C4-C5 -179°; C2-C4-C5-C6 -70°; C4-C5-C6-C7 166°; C5-C6-C7-O8 -7°; C4-C5-C9-C10 56°, 0.007
4: C1-C2-C4-C5 -160°; C2-C4-C5-C6 -164°; C4-C5-C6-C7 69°; C5-C6-C7-O8 -107°; C4-C5-C9-C10 -106°, 0.027
5: C1-C2-C4-C5 163°; C2-C4-C5-C6 -67°; C4-C5-C6-C7 -64°; C5-C6-C7-O8 82°; C4-C5-C9-C10 -144°, 0.038